Calculated conformers (gas phase, atoms numbered as in the SMILES, hydrogens last, ±0.004 eV)

C=CC/N=C\[Si](C)(C)C

conformer,shape,relative energy (eV)
1,C1-C2-C3-N4 -131°; C2-C3-N4-C5 124°; N4-C5-Si6-C7 61°,0.000
2,C1-C2-C3-N4 9°; C2-C3-N4-C5 -110°; N4-C5-Si6-C7 -67°,0.003
3,C1-C2-C3-N4 120°; C2-C3-N4-C5 108°; N4-C5-Si6-C7 -57°,0.029

CC[C@@H]1C[C@@H](CN)CO1

conformer,shape,relative energy (eV)
1,C1-C2-C3-C4 179°; C4-C5-C6-N7 175°; C5-C6-N7-H21 -177°,0.000
2,C1-C2-C3-C4 57°; C4-C5-C6-N7 177°; C5-C6-N7-H21 -177°,0.034
3,C1-C2-C3-C4 176°; C4-C5-C6-N7 -66°; C5-C6-N7-H21 66°,0.036
4,C1-C2-C3-C4 56°; C4-C5-C6-N7 -66°; C5-C6-N7-H21 -176°,0.044
5,C1-C2-C3-C4 180°; C4-C5-C6-N7 -68°; C5-C6-N7-H21 71°,0.048

CC[C@@H]1C[C@H](CN)CO1

conformer,shape,relative energy (eV)
1,C1-C2-C3-C4 178°; C4-C5-C6-N7 -50°; C5-C6-N7-H21 -54°,0.000
2,C1-C2-C3-C4 180°; C4-C5-C6-N7 65°; C5-C6-N7-H21 178°,0.014
3,C1-C2-C3-C4 179°; C4-C5-C6-N7 -176°; C5-C6-N7-H21 177°,0.028
4,C1-C2-C3-C4 -65°; C4-C5-C6-N7 67°; C5-C6-N7-H21 176°,0.034
5,C1-C2-C3-C4 -65°; C4-C5-C6-N7 -176°; C5-C6-N7-H21 176°,0.036

CC(C)(C)[C@@]1(C#C[C@@H]2CC[C@H]3c4cc[nH]c4CC[C@@H]3O2)CCSC1

conformer,shape,relative energy (eV)
1,C1-C2-C5-C6 66°; C7 on C8 equatorial; C12 on C11 equatorial; C18 on C19 equatorial,0.000
2,C1-C2-C5-C6 56°; C7 on C8 equatorial; C12 on C11 equatorial; C18 on C19 equatorial,0.140
3,C1-C2-C5-C6 66°,0.155
4,C1-C2-C5-C6 -56°,0.300

CC(C)(C)[C@@]1(C#C[C@@H]2CC[C@H]3c4cc[nH]c4CC[C@H]3O2)CCSC1

conformer,shape,relative energy (eV)
1,C1-C2-C5-C6 -56°; C7 on C8 axial; C12 on C11 axial; C18 on C19 equatorial,0.000
2,C1-C2-C5-C6 66°; C7 on C8 equatorial; C12 on C11 equatorial; C18 on C19 axial,0.055
3,C1-C2-C5-C6 176°; C7 on C8 equatorial; C12 on C11 equatorial; C18 on C19 axial,0.188
4,C1-C2-C5-C6 66°,0.279
5,C1-C2-C5-C6 66°,0.283

ClC/N=C/Cc1ccccc1

conformer,shape,relative energy (eV)
1,Cl1-C2-N3-C4 -111°; N3-C4-C5-C6 -113°; C4-C5-C6-C7 -119°,0.000
2,Cl1-C2-N3-C4 116°; N3-C4-C5-C6 115°; C4-C5-C6-C7 116°,0.001
3,Cl1-C2-N3-C4 -115°; N3-C4-C5-C6 115°; C4-C5-C6-C7 109°,0.009
4,Cl1-C2-N3-C4 110°; N3-C4-C5-C6 -125°; C4-C5-C6-C7 80°,0.014
5,Cl1-C2-N3-C4 114°; N3-C4-C5-C6 -3°; C4-C5-C6-C7 69°,0.074